One bond to hydrogen stretched or pressed, calculated positions (Å) and forces (eV/Å, ±0.009). Atoms in the order of the SMILES, hydrogens last

| molecule | bond | relaxed length (Å) | length (Å) | force on H, away from its neighbour (eV/Å) | energy above the relaxed shape (eV) |
| --- | --- | --- | --- | --- | --- |
| C#CCC(=S)CC#N | C3–H10 | 1.094 | 1.423 | -4.302 | 0.965 |
| O=C(/C=C/CO)OCC(F)F | O6–H16 | 0.958 | 1.150 | -5.288 | 0.634 |
| CCN(C)C | C2–H9 | 1.091 | 1.005 | 3.606 | 0.143 |
| CP(C)N1C=CCC1 | C3–H12 | 1.090 | 1.199 | -2.652 | 0.161 |
| CC(O)(O)CC#N | C5–H13 | 1.089 | 0.958 | 6.440 | 0.369 |
| CSC[C@H](N)F | N5–H13 | 1.012 | 0.933 | 4.528 | 0.165 |
| C#CCC/N=C(/C[Si](C)(C)C)OC | C9–H22 | 1.088 | 1.306 | -4.022 | 0.535 |
| CC(C)(C)[C@@H]1CC[C@@H](C)CC1 | C10–H31 | 1.096 | 1.008 | 3.607 | 0.146 |

C#CCC(=S)CC#N

| atom | x (Å) | y (Å) | z (Å) | Fx (eV/Å) | Fy (eV/Å) | Fz (eV/Å) |
| --- | --- | --- | --- | --- | --- | --- |
| C1 | -0.267 | -2.172 | -1.324 | 0.011 | -0.045 | -0.066 |
| C2 | -0.490 | -1.487 | -0.359 | 0.141 | 0.157 | 0.431 |
| C3 | -0.758 | -0.618 | 0.786 | 2.422 | -0.464 | 2.203 |
| C4 | -0.725 | 0.846 | 0.401 | 0.302 | -0.276 | 0.236 |
| S5 | -1.928 | 1.865 | 0.740 | -0.065 | -0.009 | 0.008 |
| C6 | 0.516 | 1.301 | -0.342 | 0.011 | 0.011 | -0.026 |
| C7 | 1.740 | 0.900 | 0.352 | -0.036 | 0.024 | -0.024 |
| N8 | 2.686 | 0.573 | 0.931 | 0.051 | -0.003 | 0.015 |
| H9 | -0.072 | -2.793 | -2.162 | -0.008 | -0.002 | -0.013 |
| H10 | 0.241 | -0.835 | 1.776 | -3.014 | 0.676 | -2.994 |
| H11 | -1.726 | -0.846 | 1.226 | 0.183 | -0.056 | 0.223 |
| H12 | 0.519 | 0.834 | -1.329 | 0.000 | 0.006 | 0.005 |
| H13 | 0.498 | 2.381 | -0.465 | -0.001 | -0.018 | 0.001 |

O=C(/C=C/CO)OCC(F)F

| atom | x (Å) | y (Å) | z (Å) | Fx (eV/Å) | Fy (eV/Å) | Fz (eV/Å) |
| --- | --- | --- | --- | --- | --- | --- |
| O1 | 0.550 | -1.477 | -0.510 | 0.019 | -0.017 | -0.011 |
| C2 | -0.140 | -0.559 | -0.140 | 0.004 | 0.012 | 0.019 |
| C3 | 0.218 | 0.448 | 0.875 | -0.029 | -0.006 | -0.008 |
| C4 | 1.409 | 0.388 | 1.468 | -0.020 | 0.018 | 0.003 |
| C5 | 1.880 | 1.343 | 2.506 | 0.184 | 0.069 | 0.163 |
| O6 | 0.869 | 2.291 | 2.777 | 1.502 | 3.371 | 3.544 |
| O7 | -1.380 | -0.326 | -0.626 | -0.017 | -0.002 | -0.015 |
| C8 | -1.837 | -1.271 | -1.588 | -0.030 | 0.016 | -0.007 |
| C9 | -1.247 | -0.994 | -2.950 | -0.014 | -0.001 | 0.001 |
| F10 | -1.742 | -1.920 | -3.811 | 0.002 | -0.005 | -0.003 |
| F11 | -1.646 | 0.224 | -3.389 | 0.000 | 0.009 | 0.001 |
| H12 | -0.504 | 1.213 | 1.114 | -0.011 | 0.005 | -0.005 |
| H13 | 2.096 | -0.403 | 1.187 | -0.002 | 0.012 | 0.005 |
| H14 | 2.146 | 0.779 | 3.406 | 0.018 | -0.019 | -0.019 |
| H15 | 2.793 | 1.829 | 2.145 | 0.017 | -0.027 | -0.004 |
| H16 | 1.258 | 3.020 | 3.577 | -1.660 | -3.423 | -3.676 |
| H17 | -1.577 | -2.283 | -1.289 | 0.006 | -0.011 | 0.009 |
| H18 | -2.916 | -1.149 | -1.644 | 0.018 | -0.001 | 0.002 |
| H19 | -0.162 | -1.032 | -2.976 | 0.013 | -0.003 | 0.001 |

CCN(C)C

| atom | x (Å) | y (Å) | z (Å) | Fx (eV/Å) | Fy (eV/Å) | Fz (eV/Å) |
| --- | --- | --- | --- | --- | --- | --- |
| C1 | -1.594 | -0.058 | -1.218 | -0.054 | 0.029 | 0.058 |
| C2 | -0.099 | -0.064 | -0.955 | -1.441 | 2.308 | 2.022 |
| N3 | 0.239 | -0.420 | 0.417 | -0.017 | 0.051 | 0.056 |
| C4 | -0.205 | 0.593 | 1.355 | -0.006 | 0.008 | 0.035 |
| C5 | 1.674 | -0.600 | 0.538 | -0.033 | 0.007 | -0.030 |
| H6 | -2.100 | 0.744 | -0.685 | -0.009 | -0.010 | -0.012 |
| H7 | -2.032 | -1.007 | -0.909 | 0.011 | 0.018 | -0.008 |
| H8 | -1.784 | 0.083 | -2.280 | -0.001 | 0.003 | -0.016 |
| H9 | 0.338 | -0.742 | -1.554 | 1.559 | -2.446 | -2.143 |
| H10 | 0.331 | 0.919 | -1.216 | -0.032 | 0.053 | 0.035 |
| H11 | -1.289 | 0.678 | 1.344 | 0.014 | -0.001 | -0.008 |
| H12 | 0.226 | 1.583 | 1.131 | -0.003 | -0.015 | -0.001 |
| H13 | 0.099 | 0.309 | 2.361 | -0.005 | 0.003 | 0.006 |
| H14 | 2.006 | -1.384 | -0.140 | 0.007 | -0.006 | -0.004 |
| H15 | 1.920 | -0.897 | 1.556 | 0.010 | -0.006 | 0.005 |
| H16 | 2.233 | 0.320 | 0.302 | 0.001 | 0.005 | 0.005 |

CP(C)N1C=CCC1

| atom | x (Å) | y (Å) | z (Å) | Fx (eV/Å) | Fy (eV/Å) | Fz (eV/Å) |
| --- | --- | --- | --- | --- | --- | --- |
| C1 | 2.363 | -0.868 | 0.213 | -0.002 | 0.030 | 0.018 |
| P2 | 0.787 | -0.933 | 1.142 | -0.092 | -0.007 | 0.026 |
| C3 | 0.958 | 0.652 | 2.057 | -2.077 | 0.524 | 1.061 |
| N4 | -0.320 | -0.567 | -0.097 | -0.004 | 0.003 | -0.011 |
| C5 | -1.648 | -1.012 | -0.027 | -0.013 | -0.010 | -0.007 |
| C6 | -2.458 | -0.386 | -0.886 | 0.038 | 0.011 | 0.008 |
| C7 | -1.638 | 0.575 | -1.715 | -0.005 | -0.046 | -0.010 |
| C8 | -0.339 | 0.670 | -0.898 | 0.008 | 0.000 | -0.011 |
| H9 | 2.497 | 0.074 | -0.319 | 0.003 | 0.013 | -0.014 |
| H10 | 2.400 | -1.692 | -0.497 | -0.007 | -0.011 | -0.004 |
| H11 | 3.184 | -0.985 | 0.919 | 0.017 | -0.004 | 0.006 |
| H12 | -0.084 | 0.924 | 2.585 | 2.308 | -0.591 | -1.165 |
| H13 | 1.266 | 1.484 | 1.422 | -0.081 | 0.030 | 0.036 |
| H14 | 1.705 | 0.519 | 2.841 | -0.081 | 0.022 | 0.035 |
| H15 | -1.888 | -1.811 | 0.658 | 0.001 | 0.000 | 0.007 |
| H16 | -3.498 | -0.615 | -1.043 | -0.010 | -0.001 | -0.003 |
| H17 | -1.450 | 0.158 | -2.709 | 0.002 | 0.011 | 0.014 |
| H18 | -2.099 | 1.551 | -1.849 | -0.009 | 0.019 | -0.002 |
| H19 | -0.382 | 1.539 | -0.234 | 0.000 | 0.006 | 0.016 |
| H20 | 0.552 | 0.748 | -1.516 | 0.004 | 0.000 | -0.005 |

CC(O)(O)CC#N

| atom | x (Å) | y (Å) | z (Å) | Fx (eV/Å) | Fy (eV/Å) | Fz (eV/Å) |
| --- | --- | --- | --- | --- | --- | --- |
| C1 | -1.160 | 0.058 | 1.173 | 0.002 | -0.003 | 0.000 |
| C2 | 0.081 | 0.127 | 0.311 | 0.057 | 0.129 | -0.022 |
| O3 | 0.578 | 1.438 | 0.210 | 0.002 | 0.011 | 0.015 |
| O4 | 1.027 | -0.721 | 0.902 | -0.002 | -0.033 | -0.012 |
| C5 | -0.228 | -0.294 | -1.131 | 2.810 | 5.446 | -0.020 |
| C6 | 1.001 | -0.408 | -1.910 | 0.161 | 0.081 | -0.071 |
| N7 | 2.008 | -0.525 | -2.468 | -0.078 | -0.003 | 0.041 |
| H8 | -0.913 | 0.392 | 2.180 | -0.001 | -0.007 | -0.012 |
| H9 | -1.528 | -0.963 | 1.232 | -0.003 | -0.009 | 0.000 |
| H10 | -1.933 | 0.704 | 0.765 | -0.006 | 0.004 | -0.001 |
| H11 | 0.853 | 1.710 | 1.090 | 0.001 | 0.004 | 0.009 |
| H12 | 1.826 | -0.699 | 0.363 | -0.004 | 0.006 | 0.006 |
| H13 | -0.668 | -1.145 | -1.125 | -2.973 | -5.712 | 0.066 |
| H14 | -0.884 | 0.442 | -1.591 | 0.037 | 0.085 | 0.002 |

CSC[C@H](N)F

| atom | x (Å) | y (Å) | z (Å) | Fx (eV/Å) | Fy (eV/Å) | Fz (eV/Å) |
| --- | --- | --- | --- | --- | --- | --- |
| C1 | -1.075 | -1.874 | 0.075 | -0.015 | 0.034 | 0.028 |
| S2 | 0.679 | -1.471 | -0.039 | 0.007 | 0.007 | 0.008 |
| C3 | 0.609 | 0.094 | -0.934 | 0.009 | 0.009 | -0.018 |
| C4 | 0.259 | 1.302 | -0.087 | -0.001 | 0.071 | -0.107 |
| N5 | 1.108 | 1.434 | 1.025 | -0.179 | 3.663 | -2.311 |
| F6 | -1.103 | 1.179 | 0.288 | 0.015 | -0.002 | 0.016 |
| H7 | -1.524 | -1.873 | -0.916 | -0.004 | -0.003 | -0.019 |
| H8 | -1.602 | -1.179 | 0.720 | 0.016 | -0.018 | -0.017 |
| H9 | -1.131 | -2.878 | 0.487 | 0.001 | -0.012 | 0.009 |
| H10 | -0.100 | 0.005 | -1.756 | 0.008 | 0.006 | 0.014 |
| H11 | 1.605 | 0.245 | -1.350 | -0.019 | -0.003 | 0.006 |
| H12 | 0.297 | 2.209 | -0.690 | -0.010 | 0.000 | -0.018 |
| H13 | 1.116 | 0.652 | 1.533 | 0.141 | -3.790 | 2.476 |
| H14 | 0.860 | 2.224 | 1.600 | 0.032 | 0.039 | -0.064 |

C#CCC/N=C(/C[Si](C)(C)C)OC

| atom | x (Å) | y (Å) | z (Å) | Fx (eV/Å) | Fy (eV/Å) | Fz (eV/Å) |
| --- | --- | --- | --- | --- | --- | --- |
| C1 | 1.957 | 3.669 | -3.979 | -0.016 | -0.013 | 0.032 |
| C2 | 1.459 | 3.168 | -3.001 | 0.020 | 0.017 | -0.038 |
| C3 | 0.868 | 2.514 | -1.836 | 0.023 | 0.011 | -0.007 |
| C4 | 0.967 | 0.995 | -1.928 | -0.034 | -0.035 | -0.023 |
| N5 | 0.367 | 0.414 | -0.737 | -0.005 | -0.036 | -0.055 |
| C6 | 0.343 | -0.852 | -0.649 | 0.015 | 0.027 | -0.009 |
| C7 | -0.253 | -1.534 | 0.541 | -0.020 | 0.013 | 0.008 |
| Si8 | -0.935 | -0.365 | 1.862 | 0.027 | 0.094 | -0.163 |
| C9 | 0.419 | 0.697 | 2.578 | 1.167 | 2.206 | -2.427 |
| C10 | -1.594 | -1.494 | 3.205 | 0.024 | 0.000 | 0.015 |
| C11 | -2.340 | 0.659 | 1.190 | 0.019 | -0.001 | -0.008 |
| O12 | 0.873 | -1.601 | -1.658 | -0.003 | 0.022 | 0.012 |
| C13 | 0.841 | -3.018 | -1.567 | 0.018 | -0.013 | -0.027 |
| H14 | 2.393 | 4.121 | -4.835 | -0.004 | -0.001 | 0.007 |
| H15 | -0.180 | 2.800 | -1.745 | -0.013 | 0.002 | 0.007 |
| H16 | 1.371 | 2.852 | -0.929 | -0.004 | 0.000 | -0.001 |
| H17 | 2.014 | 0.696 | -2.021 | 0.003 | 0.002 | 0.001 |
| H18 | 0.461 | 0.644 | -2.831 | 0.017 | 0.010 | 0.023 |
| H19 | 0.495 | -2.183 | 1.008 | 0.008 | -0.010 | -0.001 |
| H20 | -1.059 | -2.202 | 0.219 | 0.004 | 0.001 | 0.006 |
| H21 | 0.049 | 1.268 | 3.430 | 0.054 | 0.144 | -0.083 |
| H22 | 0.868 | 1.530 | 1.678 | -1.372 | -2.561 | 2.781 |
| H23 | 1.253 | 0.086 | 2.926 | 0.098 | 0.113 | -0.110 |
| H24 | -2.014 | -0.913 | 4.027 | -0.008 | 0.004 | 0.016 |
| H25 | -0.805 | -2.125 | 3.618 | -0.004 | -0.004 | 0.006 |
| H26 | -2.382 | -2.149 | 2.828 | 0.016 | 0.019 | -0.009 |
| H27 | -2.816 | 1.230 | 1.988 | -0.001 | 0.000 | -0.001 |
| H28 | -1.975 | 1.352 | 0.433 | -0.006 | -0.008 | 0.015 |
| H29 | -3.103 | 0.026 | 0.734 | -0.010 | 0.001 | 0.005 |
| H30 | -0.180 | -3.392 | -1.520 | -0.009 | -0.007 | 0.003 |
| H31 | 1.401 | -3.376 | -0.705 | 0.001 | -0.004 | 0.009 |
| H32 | 1.313 | -3.379 | -2.475 | -0.009 | 0.007 | 0.014 |

CC(C)(C)[C@@H]1CC[C@@H](C)CC1

| atom | x (Å) | y (Å) | z (Å) | Fx (eV/Å) | Fy (eV/Å) | Fz (eV/Å) |
| --- | --- | --- | --- | --- | --- | --- |
| C1 | -2.578 | 0.417 | 1.411 | -0.023 | -0.034 | 0.009 |
| C2 | -1.476 | 1.138 | 0.632 | 0.010 | 0.012 | 0.011 |
| C3 | -2.155 | 1.989 | -0.444 | -0.020 | -0.009 | 0.004 |
| C4 | -0.728 | 2.066 | 1.590 | -0.013 | -0.004 | -0.006 |
| C5 | -0.537 | 0.101 | -0.034 | 0.003 | -0.022 | -0.036 |
| C6 | 0.125 | -0.862 | 0.956 | -0.001 | 0.004 | -0.006 |
| C7 | 0.964 | -1.919 | 0.244 | -0.020 | 0.027 | 0.005 |
| C8 | 2.038 | -1.296 | -0.639 | 0.073 | 0.040 | 0.049 |
| C9 | 2.857 | -2.359 | -1.355 | 0.013 | 0.012 | 0.004 |
| C10 | 1.386 | -0.334 | -1.625 | 1.963 | 1.763 | 2.082 |
| C11 | 0.546 | 0.726 | -0.919 | 0.076 | 0.046 | 0.083 |
| H12 | -3.308 | 1.138 | 1.780 | 0.004 | 0.000 | 0.000 |
| H13 | -2.186 | -0.123 | 2.272 | -0.006 | 0.014 | -0.019 |
| H14 | -3.105 | -0.296 | 0.772 | 0.017 | 0.010 | 0.009 |
| H15 | -2.652 | 1.359 | -1.184 | 0.007 | 0.004 | 0.003 |
| H16 | -1.446 | 2.632 | -0.964 | 0.008 | 0.009 | -0.009 |
| H17 | -2.910 | 2.633 | 0.010 | 0.003 | -0.003 | -0.001 |
| H18 | -0.260 | 1.512 | 2.404 | 0.001 | 0.003 | 0.003 |
| H19 | 0.044 | 2.638 | 1.077 | 0.006 | 0.003 | -0.001 |
| H20 | -1.426 | 2.778 | 2.034 | -0.001 | -0.001 | 0.000 |
| H21 | -1.178 | -0.505 | -0.691 | 0.005 | 0.007 | 0.015 |
| H22 | 0.772 | -0.297 | 1.634 | 0.008 | 0.005 | 0.003 |
| H23 | -0.626 | -1.355 | 1.572 | -0.002 | -0.004 | 0.002 |
| H24 | 1.422 | -2.589 | 0.975 | 0.005 | -0.003 | -0.003 |
| H25 | 0.312 | -2.535 | -0.385 | -0.010 | -0.020 | -0.002 |
| H26 | 2.708 | -0.714 | 0.005 | 0.010 | -0.012 | 0.015 |
| H27 | 2.218 | -2.961 | -2.003 | -0.008 | -0.007 | -0.011 |
| H28 | 3.341 | -3.030 | -0.645 | -0.007 | -0.003 | -0.003 |
| H29 | 3.633 | -1.908 | -1.976 | -0.005 | -0.004 | 0.001 |
| H30 | 2.149 | 0.142 | -2.243 | 0.054 | 0.048 | 0.044 |
| H31 | 0.798 | -0.866 | -2.247 | -2.114 | -1.895 | -2.225 |
| H32 | 0.102 | 1.386 | -1.662 | -0.017 | 0.012 | -0.019 |
| H33 | 1.206 | 1.343 | -0.300 | -0.018 | 0.003 | -0.006 |